Conformers (calculated, gas phase, atoms numbered as in the SMILES, hydrogens last, from a machine-learned potential, ±0.4 kJ/mol)

**C=CC[C@@H](c1ccccc1)[S@](C)=O**

conformer: shape | relative energy (kJ/mol)
1: C1-C2-C3-C4 115°; C2-C3-C4-C5 64°; C3-C4-C5-C6 60°; C3-C4-S11-C12 170° | 0.0
2: C1-C2-C3-C4 -116°; C2-C3-C4-C5 67°; C3-C4-C5-C6 59°; C3-C4-S11-C12 170° | 0.5
3: C1-C2-C3-C4 3°; C2-C3-C4-C5 70°; C3-C4-C5-C6 52°; C3-C4-S11-C12 170° | 4.4
4: C1-C2-C3-C4 -119°; C2-C3-C4-C5 158°; C3-C4-C5-C6 58°; C3-C4-S11-C12 171° | 5.9
5: C1-C2-C3-C4 117°; C2-C3-C4-C5 66°; C3-C4-C5-C6 -160°; C3-C4-S11-C12 -77° | 7.0

**COC(=O)[C@@]12C[C@@H](Cl)[C@@H]1N[C@@H](COC(F)F)CC[C@H](C)[C@H]2/C=N/O**

1: C1-O2-C3-O4 -1°; O2-C3-C5-C6 78°; N10-C11-C12-O13 -168°; C11-C12-O13-C14 176°; C12-O13-C14-F15 -172° | 0.0
2: C1-O2-C3-O4 0°; O2-C3-C5-C6 77°; N10-C11-C12-O13 -71°; C11-C12-O13-C14 83°; C12-O13-C14-F15 -122° | 2.1
3: C1-O2-C3-O4 0°; O2-C3-C5-C6 -130°; N10-C11-C12-O13 -56°; C11-C12-O13-C14 167°; C12-O13-C14-F15 -174° | 7.2
4: C1-O2-C3-O4 1°; O2-C3-C5-C6 55°; N10-C11-C12-O13 -169°; C11-C12-O13-C14 -175°; C12-O13-C14-F15 -72° | 9.6
5: C1-O2-C3-O4 1°; O2-C3-C5-C6 55°; N10-C11-C12-O13 -165°; C11-C12-O13-C14 178°; C12-O13-C14-F15 -171° | 10.2

**COC(=O)[C@@]12C[C@@H](Cl)[C@@H]1N[C@H](COC(F)F)CC[C@@H](C)[C@@H]2/C=N\O**

1: C1-O2-C3-O4 0°; O2-C3-C5-C6 90°; N10-C11-C12-O13 -59°; C11-C12-O13-C14 -175°; C12-O13-C14-F15 173° | 0.0
2: C1-O2-C3-O4 1°; O2-C3-C5-C6 -160°; N10-C11-C12-O13 -60°; C11-C12-O13-C14 173°; C12-O13-C14-F15 -61° | 8.8
3: C1-O2-C3-O4 0°; O2-C3-C5-C6 29°; N10-C11-C12-O13 56°; C11-C12-O13-C14 -174°; C12-O13-C14-F15 173° | 18.6
4: C1-O2-C3-O4 1°; O2-C3-C5-C6 -159°; N10-C11-C12-O13 175°; C11-C12-O13-C14 -175°; C12-O13-C14-F15 174° | 19.5
5: C1-O2-C3-O4 0°; O2-C3-C5-C6 30°; N10-C11-C12-O13 176°; C11-C12-O13-C14 -171°; C12-O13-C14-F15 175° | 20.2

**COC(=O)[C@@]12C[C@@H](Cl)[C@H]1N[C@@H](COC(F)F)CC[C@@H](C)[C@@H]2/C=N/O**

1: C1-O2-C3-O4 0°; O2-C3-C5-C6 65°; N10-C11-C12-O13 67°; C11-C12-O13-C14 -179°; C12-O13-C14-F15 -60°; hydrogen bond N10-H···O4 2.19 Å | 0.0
2: C1-O2-C3-O4 -1°; O2-C3-C5-C6 -145°; N10-C11-C12-O13 67°; C11-C12-O13-C14 179°; C12-O13-C14-F15 -59° | 2.3
3: C1-O2-C3-O4 2°; O2-C3-C5-C6 40°; N10-C11-C12-O13 -78°; C11-C12-O13-C14 66°; C12-O13-C14-F15 144°; hydrogen bond N10-H···O4 2.21 Å | 7.7
4: C1-O2-C3-O4 0°; O2-C3-C5-C6 62°; N10-C11-C12-O13 -76°; C11-C12-O13-C14 70°; C12-O13-C14-F15 142°; hydrogen bond N10-H···O4 2.11 Å | 10.4
5: C1-O2-C3-O4 -1°; O2-C3-C5-C6 -145°; N10-C11-C12-O13 -178°; C11-C12-O13-C14 79°; C12-O13-C14-F15 162° | 10.4

**CP(C)CNC(=O)[C@@H](N)c1ccc(Cl)cc1**

1: C1-P2-C4-N5 -51°; P2-C4-N5-C6 96°; C4-N5-C6-O7 7°; N5-C6-C8-N9 -26°; C6-C8-N9-H27 172° | 0.0
2: C1-P2-C4-N5 -172°; P2-C4-N5-C6 101°; C4-N5-C6-O7 11°; N5-C6-C8-N9 -25°; C6-C8-N9-H27 169° | 3.3
3: C1-P2-C4-N5 74°; P2-C4-N5-C6 -104°; C4-N5-C6-O7 -1°; N5-C6-C8-N9 -24°; C6-C8-N9-H27 -73° | 8.0
4: C1-P2-C4-N5 -73°; P2-C4-N5-C6 104°; C4-N5-C6-O7 3°; N5-C6-C8-N9 -146°; C6-C8-N9-H27 -37° | 10.7
5: C1-P2-C4-N5 70°; P2-C4-N5-C6 -108°; C4-N5-C6-O7 -11°; N5-C6-C8-N9 148°; C6-C8-N9-H27 152° | 11.4

**CC(=O)NC[C@@H](N)CC(C)C**

1: C1-C2-N4-C5 174°; C2-N4-C5-C6 -118°; N4-C5-C6-N7 -60°; C5-C6-N7-H19 -73°; C5-C6-C8-C9 56° | 0.0
2: C1-C2-N4-C5 -178°; C2-N4-C5-C6 137°; N4-C5-C6-N7 54°; C5-C6-N7-H19 -170°; C5-C6-C8-C9 57° | 2.6
3: C1-C2-N4-C5 -178°; C2-N4-C5-C6 -147°; N4-C5-C6-N7 -57°; C5-C6-N7-H19 174°; C5-C6-C8-C9 62° | 7.8
4: C1-C2-N4-C5 179°; C2-N4-C5-C6 100°; N4-C5-C6-N7 -64°; C5-C6-N7-H19 -51°; C5-C6-C8-C9 54° | 9.1
5: C1-C2-N4-C5 176°; C2-N4-C5-C6 159°; N4-C5-C6-N7 53°; C5-C6-N7-H19 69°; C5-C6-C8-C9 149° | 10.3